Distorted molecules, calculated forces (eV/Å, ±0.009) and positions (Å). Atoms in the order of the SMILES, hydrogens last

# CC(=O)/C=C/C=C/C=C/c1ccc(C#N)cc1

Energy above the relaxed shape: 0.652 eV

Forces:
C1 0.486 0.373 -0.162
C2 0.273 -1.307 -1.964
O3 -0.683 0.888 2.620
C4 -1.301 2.694 -1.789
C5 1.425 -2.191 -1.260
C6 -0.777 1.351 -0.843
C7 0.547 -1.493 1.612
C8 -0.644 1.610 -1.042
C9 -0.125 -0.884 1.563
C10 -0.916 1.959 -1.217
C11 0.920 -1.451 -0.842
C12 0.048 -0.671 0.537
C13 -0.702 1.393 -0.760
C14 3.212 -4.686 -0.105
N15 -2.448 3.527 0.356
C16 -1.120 0.500 1.665
C17 1.194 -0.137 -1.387
H18 -0.118 -0.046 0.202
H19 0.184 -0.065 -0.025
H20 -0.194 -0.229 -0.164
H21 0.643 -1.292 2.044
H22 0.025 0.023 0.530
H23 0.137 -0.149 0.212
H24 -0.043 0.372 -0.724
H25 0.064 -0.200 0.273
H26 0.049 0.127 -0.506
H27 -0.358 0.323 1.434
H28 0.017 0.299 -0.306
H29 0.331 -0.178 -0.666
H30 -0.130 -0.458 0.717

Positions:
C1 -3.482 4.922 1.809
C2 -3.030 4.119 3.008
O3 -3.378 4.414 4.101
C4 -2.220 2.874 2.821
C5 -1.844 2.497 1.610
C6 -1.016 1.261 1.417
C7 -0.605 0.861 0.186
C8 0.216 -0.364 0.012
C9 0.643 -0.733 -1.219
C10 1.436 -1.954 -1.459
C11 1.851 -2.800 -0.470
C12 2.652 -3.884 -0.800
C13 3.045 -4.129 -2.118
C14 3.842 -5.218 -2.489
N15 4.528 -6.193 -2.656
C16 2.628 -3.257 -3.144
C17 1.782 -2.195 -2.784
H18 -4.045 5.784 2.146
H19 -4.105 4.339 1.132
H20 -2.603 5.311 1.283
H21 -1.990 2.367 3.677
H22 -2.107 3.019 0.684
H23 -0.755 0.705 2.299
H24 -0.926 1.404 -0.668
H25 0.479 -0.903 0.901
H26 0.330 -0.135 -2.049
H27 1.534 -2.705 0.517
H28 2.934 -4.598 -0.023
H29 2.881 -3.419 -4.159
H30 1.522 -1.481 -3.588

# FC(F)[C@H]1C[C@H]1/C=C\[SiH3]

Energy above the relaxed shape: 3.079 eV

Forces:
F1 0.877 0.939 0.412
C2 -5.272 -3.907 -0.220
F3 0.720 2.057 1.039
C4 1.587 -1.566 0.876
C5 -9.955 1.244 1.077
C6 7.667 -3.078 -1.816
C7 -0.656 0.149 1.913
C8 0.741 -4.335 2.081
Si9 1.762 4.058 2.345
H10 1.841 0.960 -0.567
H11 1.423 1.077 -1.552
H12 0.688 1.407 -0.339
H13 2.090 0.834 -0.951
H14 -0.848 0.048 0.539
H15 -0.174 0.261 -0.333
H16 0.222 2.098 -2.548
H17 -0.857 -1.595 0.500
H18 -1.615 -0.182 -0.337
H19 -0.241 -0.471 -2.121

Positions:
F1 -1.537 -1.196 -2.909
C2 -0.472 -1.185 -1.927
F3 0.223 -2.310 -2.418
C4 0.110 0.122 -1.823
C5 -0.183 1.126 -0.824
C6 0.859 0.428 -0.404
C7 0.983 -0.668 0.540
C8 0.383 -0.535 1.737
Si9 -0.602 0.736 2.473
H10 -1.124 -1.596 -1.067
H11 0.589 0.326 -2.710
H12 -0.352 2.129 -1.066
H13 -1.204 0.795 -0.277
H14 1.876 0.769 -0.731
H15 1.632 -1.520 0.348
H16 0.450 -1.451 2.586
H17 -0.035 2.172 1.957
H18 -1.977 0.646 2.235
H19 -0.387 0.860 4.101

# N/N=C/C1CCC1

Energy above the relaxed shape: 6.270 eV

Forces:
N1 6.250 15.905 -5.696
N2 8.181 7.741 -2.597
C3 -4.941 -11.109 8.014
C4 0.155 6.577 3.255
C5 -1.135 -0.972 0.387
C6 -5.880 1.590 0.055
C7 6.674 -0.202 -1.809
H8 -8.926 -12.150 -5.058
H9 -2.298 -1.291 4.044
H10 2.101 -0.096 1.033
H11 -1.801 -1.685 -1.584
H12 1.125 -0.439 0.709
H13 2.007 -1.659 -1.740
H14 2.059 0.477 0.432
H15 -0.023 -1.593 0.901
H16 -3.354 -1.060 -0.265
H17 -0.195 -0.034 -0.081

Positions:
N1 -0.808 1.489 -2.792
N2 -0.065 1.341 -1.835
C3 -0.236 0.513 -1.076
C4 0.500 0.014 0.097
C5 0.696 -1.340 0.543
C6 0.613 -1.022 2.000
C7 -0.435 0.251 1.647
H8 -1.273 0.886 -3.103
H9 -0.223 1.921 -3.789
H10 -1.341 -0.005 -1.293
H11 1.404 0.740 0.466
H12 -0.200 -1.882 0.143
H13 1.635 -1.732 0.427
H14 1.349 -0.794 2.690
H15 -0.128 -1.591 2.495
H16 -1.369 -0.082 1.498
H17 -0.292 1.211 2.131